## Computed conformers (gas phase, atoms numbered as in the SMILES, hydrogens last, machine-learned potential, ±0.004 eV)

### CCOCC1CCC1

conformer: shape, ΔE (eV)
1: C1-C2-O3-C4 -180°; C2-O3-C4-C5 180°; O3-C4-C5-C6 53°, 0.000
2: C1-C2-O3-C4 180°; C2-O3-C4-C5 -180°; O3-C4-C5-C6 174°, 0.009
3: C1-C2-O3-C4 180°; C2-O3-C4-C5 180°; O3-C4-C5-C6 -72°, 0.025
4: C1-C2-O3-C4 -180°; C2-O3-C4-C5 180°; O3-C4-C5-C6 50°, 0.029
5: C1-C2-O3-C4 76°; C2-O3-C4-C5 177°; O3-C4-C5-C6 54°, 0.057

### C#CCOC(=O)[C@H](O)Cl

1: C2-C3-O4-C5 -81°; C3-O4-C5-O6 1°; O4-C5-C7-O8 -159°; C5-C7-O8-H14 -30°; hydrogen bond O8-H···O6 2.17 Å, 0.000
2: C2-C3-O4-C5 177°; C3-O4-C5-O6 3°; O4-C5-C7-O8 -159°; C5-C7-O8-H14 -30°; hydrogen bond O8-H···O6 2.17 Å, 0.003
3: C2-C3-O4-C5 176°; C3-O4-C5-O6 -2°; O4-C5-C7-O8 35°; C5-C7-O8-H14 -45°, 0.074
4: C2-C3-O4-C5 84°; C3-O4-C5-O6 1°; O4-C5-C7-O8 40°; C5-C7-O8-H14 -46°, 0.084
5: C2-C3-O4-C5 -81°; C3-O4-C5-O6 -5°; O4-C5-C7-O8 36°; C5-C7-O8-H14 -47°, 0.089

### O=N[C@H](CF)c1cccs1

1: O1-N2-C3-C4 -127°; N2-C3-C4-F5 65°; N2-C3-C6-C7 -112°, 0.000
2: O1-N2-C3-C4 25°; N2-C3-C4-F5 65°; N2-C3-C6-C7 -107°, 0.036
3: O1-N2-C3-C4 -130°; N2-C3-C4-F5 178°; N2-C3-C6-C7 -107°, 0.081
4: O1-N2-C3-C4 15°; N2-C3-C4-F5 170°; N2-C3-C6-C7 60°, 0.099